Proton affinities (computed, gas phase, 298.15 K, ±2 kJ/mol):

O=CN(CCl)CCC(=O)O:

ion formed	atom	proton affinity (kJ/mol)
O=C(O)CCN(C=[OH+])CCl	O	865

CC(=O)OOC(=O)CCc1ccccc1:

ion formed	atom	proton affinity (kJ/mol)
CC(=[OH+])OOC(=O)CCc1ccccc1	O	840
CC(=O)OOC(=[OH+])CCc1ccccc1	O	838

C=Cc1nc([N+](=O)[O-])c[nH]1:

ion formed	atom	proton affinity (kJ/mol)
C=Cc1[nH]cc([N+](=O)[O-])[nH+]1	N	895

OC(O)(CCCl)Cc1ccccc1:

ion formed	atom	proton affinity (kJ/mol)
OC([OH2+])(CCCl)Cc1ccccc1	O	850

CC(=O)Sc1nnn[nH]1:

ion formed	atom	proton affinity (kJ/mol)
CC(=O)Sc1[nH]nn[nH+]1	N	876
CC(=O)Sc1n[nH+]n[nH]1	N	870
CC(=O)Sc1nn[nH+][nH]1	N	817

Cc1ccc(CC(=O)CO)cc1:

ion formed	atom	proton affinity (kJ/mol)
Cc1ccc(CC(=[OH+])CO)cc1	O	851

CN(C)c1cc(C(=O)O)on1:

ion formed	atom	proton affinity (kJ/mol)
CN(C)c1cc(C(=O)O)o[nH+]1	N	902
C[NH+](C)c1cc(C(=O)O)on1	N	876
CN(C)c1cc(C(O)=[OH+])on1	O	816
CN(C)c1cc(C(=O)[OH2+])on1	O	729

CC(=O)CC(=O)CCC=O:

ion formed	atom	proton affinity (kJ/mol)
CC(=O)CC(=[OH+])CCC=O	O	891
CC(=[OH+])CC(=O)CCC=O	O	888